A molecule relaxed and distorted, calculated positions (Å). Atoms in the order of the SMILES, hydrogens last

**C=CCCCOc1ccccc1**

Relaxed:
atom x y z
C1 0.769 -3.195 0.009
C2 1.316 -2.745 -1.120
C3 0.608 -1.889 -2.123
C4 1.206 -0.482 -2.209
C5 1.045 0.305 -0.929
O6 -0.348 0.467 -0.702
C7 -0.727 1.127 0.424
C8 0.158 1.669 1.353
C9 -0.346 2.331 2.472
C10 -1.712 2.458 2.670
C11 -2.590 1.910 1.735
C12 -2.104 1.249 0.620
H13 -0.258 -2.965 0.261
H14 1.332 -3.800 0.706
H15 2.352 -2.986 -1.337
H16 -0.448 -1.816 -1.866
H17 0.674 -2.354 -3.109
H18 2.274 -0.546 -2.435
H19 0.735 0.069 -3.023
H20 1.520 1.286 -1.017
H21 1.494 -0.228 -0.088
H22 1.225 1.585 1.219
H23 0.345 2.752 3.188
H24 -2.093 2.976 3.539
H25 -3.658 2.002 1.876
H26 -2.769 0.820 -0.116

5306 meV higher:
atom x y z
C1 0.761 -3.143 0.024
C2 1.278 -2.683 -1.052
C3 0.496 -1.869 -2.138
C4 1.163 -0.388 -2.228
C5 0.989 0.204 -0.995
O6 -0.364 0.472 -0.709
C7 -0.661 1.054 0.355
C8 0.317 1.541 1.362
C9 -0.306 2.395 2.450
C10 -1.778 2.482 2.634
C11 -2.641 1.927 1.781
C12 -2.206 1.220 0.670
H13 -0.280 -3.034 0.323
H14 1.328 -3.850 0.647
H15 2.432 -2.899 -1.342
H16 -0.372 -1.778 -1.954
H17 0.666 -2.318 -3.131
H18 2.293 -0.406 -2.362
H19 0.799 0.050 -3.118
H20 1.526 1.311 -0.828
H21 1.464 -0.430 -0.136
H22 1.214 1.617 1.360
H23 0.380 2.792 3.185
H24 -2.063 2.934 3.590
H25 -3.681 1.959 1.763
H26 -2.720 0.919 -0.108